Relaxed molecules: calculated positions (Å); atoms in the order of the SMILES, hydrogens last

19
C7H9FO2
C -2.593 -1.218 2.194
C -2.105 -0.228 1.453
C -0.996 -0.386 0.459
O -0.544 -1.724 0.465
C 0.135 0.575 0.769
C 1.175 0.860 -0.033
C 1.368 0.265 -1.362
O 0.795 -0.735 -1.764
C 2.353 0.917 -2.312
F 2.914 2.064 -1.790
H -3.396 -1.041 2.895
H -2.197 -2.217 2.105
H -2.506 0.777 1.543
H -1.384 -0.132 -0.536
H -0.007 -1.808 -0.333
H 0.097 1.074 1.731
H 1.913 1.581 0.284
H 1.830 1.168 -3.234
H 3.147 0.206 -2.532

SMILES: C=C[C@H](O)/C=C\C(=O)CF


32
C11H18O3
C 3.632 -0.221 -1.709
C 2.655 -0.956 -2.232
C 1.210 -0.867 -1.857
O 1.053 0.096 -0.807
C -0.127 0.752 -0.767
O -1.008 0.588 -1.573
C -0.193 1.678 0.414
C -1.090 1.141 1.549
C -0.658 -0.270 1.944
C -2.555 1.130 1.120
C -0.921 2.077 2.743
C 0.696 -2.200 -1.372
C -0.650 -2.651 -1.711
O 0.498 -3.162 -2.402
H 3.433 0.524 -0.954
H 4.653 -0.352 -2.036
H 2.866 -1.704 -2.986
H 0.612 -0.563 -2.717
H 0.816 1.835 0.795
H -0.592 2.631 0.065
H -1.245 -0.617 2.794
H -0.808 -0.976 1.125
H 0.397 -0.295 2.222
H -2.889 2.136 0.862
H -2.714 0.492 0.252
H -3.178 0.766 1.938
H -1.558 1.757 3.569
H -1.196 3.098 2.479
H 0.112 2.080 3.093
H 1.178 -2.581 -0.477
H -1.283 -1.997 -2.294
H -1.145 -3.370 -1.072

SMILES: C=C[C@H](OC(=O)CC(C)(C)C)[C@H]1CO1


20
C5H10N2O3
C 0.529 2.353 -0.950
O 0.786 1.352 0.012
C 0.900 0.057 -0.542
C 1.375 -0.854 0.580
C 0.114 -1.069 1.407
N -0.911 -1.121 0.360
N -2.203 -0.926 0.744
O -3.015 -0.655 -0.131
O -2.450 -1.079 1.932
C -0.467 -0.525 -0.901
H -0.446 2.224 -1.426
H 1.303 2.358 -1.723
H 0.540 3.303 -0.426
H 1.574 0.073 -1.404
H 1.722 -1.800 0.162
H 2.178 -0.399 1.152
H -0.078 -0.232 2.078
H 0.117 -1.990 1.981
H -1.183 0.222 -1.233
H -0.389 -1.292 -1.671

SMILES: CO[C@H]1CCN([N+](=O)[O-])C1